# Enthalpies of isomers (computed, isolated molecules, 298.15 K, from a machine-learned potential, ±1.3 kJ/mol)

## C18H33N2O2PS

isomer	relative enthalpy (kJ/mol)
CCO[C@H]1[C@H](S)[C@]2(CNC3CCCC3)CC[C@]2(/C=N/O)[C@H]1P(C)C	0.0
CCO[C@H]1[C@H](S)[C@@]2(CNC3CCCC3)CC[C@@]2(/C=N\O)[C@@H]1P(C)C	21.3
CCO[C@H]1[C@H](S)[C@]2(CNC3CCCC3)CC[C@@]2(/C=N/O)[C@H]1P(C)C	146.5
CCO[C@H]1[C@H](S)[C@]2(CNC3CCCC3)CC[C@]2(/C=N/O)[C@@H]1P(C)C	0.0

## C16H22Cl2FNO

isomer	relative enthalpy (kJ/mol)
C#C[C@]1(CNC(C)=O)CC[C@]2(F)CC[C@H](Cl)C[C@H]2C[C@H]1Cl	0.1
C#C[C@]1(CNC(C)=O)CC[C@]2(F)CC[C@H](Cl)C[C@@H]2C[C@@H]1Cl	7.7
C#C[C@]1(CNC(C)=O)CC[C@]2(F)CC[C@H](Cl)C[C@H]2C[C@@H]1Cl	0.0
C#C[C@]1(CNC(C)=O)CC[C@]2(F)CC[C@@H](Cl)C[C@H]2C[C@H]1Cl	2.9

## C8H10O2S

isomer	relative enthalpy (kJ/mol)
CC#C/C=C\C=C/S(C)(=O)=O	9.3
CC#C/C=C\C=C\S(C)(=O)=O	0.0
CC#C/C=C/C=C/S(C)(=O)=O	0.6
CC#C/C=C/C=C\S(C)(=O)=O	10.4

## C10H16N4O7S2

isomer	relative enthalpy (kJ/mol)
NN[C@]1(CO)[C@H](S(N)(=O)=O)N[C@]1(C=O)[C@@H](S)/C(C=O)=C/C(=O)O	12.6
NN[C@]1(CO)[C@H](S(N)(=O)=O)N[C@]1(C=O)[C@H](S)/C(C=O)=C/C(=O)O	0.8
NN[C@]1(CO)[C@H](S(N)(=O)=O)N[C@@]1(C=O)[C@H](S)/C(C=O)=C/C(=O)O	11.6
NN[C@]1(CO)[C@H](S(N)(=O)=O)N[C@]1(C=O)[C@H](S)/C(C=O)=C\C(=O)O	0.0